Conformers (calculated, gas phase, atoms numbered as in the SMILES, hydrogens last, ±0.4 kJ/mol)

C[C@@]1(/N=N/[C@H]2C[C@@](S)(CN)S2)CCC[C@@H](CCS(N)(=O)=O)CC1

| conformer | shape | relative energy (kJ/mol) |
| --- | --- | --- |
| 1 | C1-C2-N3-N4 -7°; N3-N4-C5-C6 140°; C6-C7-S8-H30 -62°; C6-C7-C9-N10 161°; C7-C9-N10-H33 -61° | 0.0 |
| 2 | C1-C2-N3-N4 -176°; N3-N4-C5-C6 133°; C6-C7-S8-H30 77°; C6-C7-C9-N10 165°; C7-C9-N10-H33 -68° | 2.7 |
| 3 | C1-C2-N3-N4 25°; N3-N4-C5-C6 144°; C6-C7-S8-H30 -60°; C6-C7-C9-N10 39°; C7-C9-N10-H33 177° | 6.9 |
| 4 | C1-C2-N3-N4 -45°; N3-N4-C5-C6 139°; C6-C7-S8-H30 -157°; C6-C7-C9-N10 172°; C7-C9-N10-H33 -159° | 10.3 |
| 5 | C1-C2-N3-N4 -140°; N3-N4-C5-C6 136°; C6-C7-S8-H30 -166°; C6-C7-C9-N10 47°; C7-C9-N10-H33 64° | 10.9 |

C[C@@]1(/N=N/[C@H]2C[C@@](S)(CN)S2)CCC[C@H](CCS(N)(=O)=O)CC1

| conformer | shape | relative energy (kJ/mol) |
| --- | --- | --- |
| 1 | C1-C2-N3-N4 20°; N3-N4-C5-C6 148°; C6-C7-S8-H30 77°; C6-C7-C9-N10 164°; C7-C9-N10-H33 -65° | 0.0 |
| 2 | C1-C2-N3-N4 20°; N3-N4-C5-C6 149°; C6-C7-S8-H30 73°; C6-C7-C9-N10 164°; C7-C9-N10-H33 68° | 4.0 |
| 3 | C1-C2-N3-N4 13°; N3-N4-C5-C6 150°; C6-C7-S8-H30 -163°; C6-C7-C9-N10 -67°; C7-C9-N10-H33 -54° | 7.8 |
| 4 | C1-C2-N3-N4 -27°; N3-N4-C5-C6 -130°; C6-C7-S8-H30 84°; C6-C7-C9-N10 -68°; C7-C9-N10-H33 79° | 11.6 |
| 5 | C1-C2-N3-N4 -55°; N3-N4-C5-C6 140°; C6-C7-S8-H30 -165°; C6-C7-C9-N10 48°; C7-C9-N10-H33 63° | 11.8 |

C[C@@]1(/N=N/C2CCCCC2)CC[C@@H](S(C)(=O)=O)[C@]2(Br)SCC[C@H]21

| conformer | shape | relative energy (kJ/mol) |
| --- | --- | --- |
| 1 | C1-C2-N3-N4 176°; N3-N4-C5-C6 -119°; C12-C13-S14-C15 44°; C1 on C2 axial; N3 on C2 equatorial; S14 on C13 equatorial; Br19 on C18 axial; S20 on C18 equatorial; C22 on C23 equatorial; N4 on C5 equatorial | 0.0 |
| 2 | C1-C2-N3-N4 33°; N3-N4-C5-C6 -114°; C12-C13-S14-C15 164°; C1 on C2 axial; N3 on C2 equatorial; S14 on C13 equatorial; Br19 on C18 axial; S20 on C18 equatorial; C22 on C23 equatorial; N4 on C5 equatorial | 1.2 |
| 3 | C1-C2-N3-N4 79°; N3-N4-C5-C6 -116°; C12-C13-S14-C15 164°; C1 on C2 axial; N3 on C2 equatorial; S14 on C13 equatorial; Br19 on C18 axial; S20 on C18 equatorial; C22 on C23 equatorial; N4 on C5 equatorial | 2.2 |
| 4 | C1-C2-N3-N4 112°; N3-N4-C5-C6 124°; C12-C13-S14-C15 165°; C1 on C2 axial; N3 on C2 equatorial; S14 on C13 equatorial; Br19 on C18 axial; S20 on C18 equatorial; C22 on C23 equatorial; N4 on C5 equatorial | 2.7 |
| 5 | C1-C2-N3-N4 167°; N3-N4-C5-C6 118°; C12-C13-S14-C15 -84°; C1 on C2 axial; N3 on C2 equatorial; S14 on C13 equatorial; Br19 on C18 axial; S20 on C18 equatorial; C22 on C23 equatorial; N4 on C5 equatorial | 6.6 |

C[C@@]1(/N=N/C2CCCCC2)CC[C@H](S(C)(=O)=O)[C@@]2(Br)SCC[C@@H]21

| conformer | shape | relative energy (kJ/mol) |
| --- | --- | --- |
| 1 | C1-C2-N3-N4 102°; N3-N4-C5-C6 -124°; C12-C13-S14-C15 -46°; C1 on C2 equatorial; N3 on C2 axial; S14 on C13 equatorial; Br19 on C18 axial; S20 on C18 equatorial; C22 on C23 equatorial; N4 on C5 equatorial | 0.0 |
| 2 | C1-C2-N3-N4 101°; N3-N4-C5-C6 -121°; C12-C13-S14-C15 -165°; C1 on C2 equatorial; N3 on C2 axial; S14 on C13 equatorial; Br19 on C18 axial; S20 on C18 equatorial; C22 on C23 equatorial; N4 on C5 equatorial | 3.8 |
| 3 | C1-C2-N3-N4 -45°; N3-N4-C5-C6 -118°; C12-C13-S14-C15 -46°; C1 on C2 equatorial; N3 on C2 axial; S14 on C13 equatorial; Br19 on C18 axial; S20 on C18 equatorial; C22 on C23 equatorial; N4 on C5 equatorial | 5.4 |
| 4 | C1-C2-N3-N4 99°; N3-N4-C5-C6 4°; C12-C13-S14-C15 -164°; C1 on C2 equatorial; N3 on C2 axial; S14 on C13 equatorial; Br19 on C18 axial; S20 on C18 equatorial; C22 on C23 equatorial; N4 on C5 equatorial | 7.4 |

C[C@@]1(/N=N/C2CCCCC2)CC[C@H](S(C)(=O)=O)[C@]2(Br)SCC[C@H]21

| conformer | shape | relative energy (kJ/mol) |
| --- | --- | --- |
| 1 | C1-C2-N3-N4 116°; N3-N4-C5-C6 124°; C12-C13-S14-C15 161° | 0.0 |
| 2 | C1-C2-N3-N4 114°; N3-N4-C5-C6 121°; C12-C13-S14-C15 161° | 0.1 |
| 3 | C1-C2-N3-N4 -139°; N3-N4-C5-C6 120°; C12-C13-S14-C15 -70° | 1.1 |
| 4 | C1-C2-N3-N4 -31°; N3-N4-C5-C6 115°; C12-C13-S14-C15 51° | 6.6 |
| 5 | C1-C2-N3-N4 -16°; N3-N4-C5-C6 123°; C12-C13-S14-C15 50° | 7.1 |

C[C@@]1(NC(=O)[C@H]2CCCC[C@@H]2C(F)(F)F)C[C@H]1O

| conformer | shape | relative energy (kJ/mol) |
| --- | --- | --- |
| 1 | C1-C2-N3-C4 -74°; C2-N3-C4-O5 -7°; N3-C4-C6-C7 119°; C10-C11-C12-F13 -66°; C16-C17-O18-H36 149°; C4 on C6 equatorial; C12 on C11 equatorial | 0.0 |
| 2 | C1-C2-N3-C4 81°; C2-N3-C4-O5 -1°; N3-C4-C6-C7 116°; C10-C11-C12-F13 -65°; C16-C17-O18-H36 -69°; C4 on C6 equatorial; C12 on C11 equatorial | 7.5 |
| 3 | C1-C2-N3-C4 84°; C2-N3-C4-O5 -2°; N3-C4-C6-C7 117°; C10-C11-C12-F13 55°; C16-C17-O18-H36 150°; C4 on C6 equatorial; C12 on C11 equatorial | 9.1 |
| 4 | C1-C2-N3-C4 -71°; C2-N3-C4-O5 -9°; N3-C4-C6-C7 116°; C10-C11-C12-F13 174°; C16-C17-O18-H36 -75°; C4 on C6 equatorial; C12 on C11 equatorial | 9.7 |
| 5 | C1-C2-N3-C4 -78°; C2-N3-C4-O5 177°; N3-C4-C6-C7 108°; C10-C11-C12-F13 -59°; C16-C17-O18-H36 -84°; C4 on C6 equatorial; C12 on C11 equatorial | 11.7 |